Conformers, computed (gas phase, atoms numbered as in the SMILES, hydrogens last, ±0.004 eV):

CSCN(C=O)CCc1ccccc1

conformer,shape,energy above the lowest (eV)
1,C1-S2-C3-N4 -74°; S2-C3-N4-C5 98°; C3-N4-C5-O6 -2°; C3-N4-C7-C8 85°; N4-C7-C8-C9 63°,0.000
2,C1-S2-C3-N4 -63°; S2-C3-N4-C5 111°; C3-N4-C5-O6 -179°; C3-N4-C7-C8 102°; N4-C7-C8-C9 179°,0.021
3,C1-S2-C3-N4 62°; S2-C3-N4-C5 -114°; C3-N4-C5-O6 178°; C3-N4-C7-C8 60°; N4-C7-C8-C9 50°,0.022
4,C1-S2-C3-N4 -61°; S2-C3-N4-C5 107°; C3-N4-C5-O6 176°; C3-N4-C7-C8 71°; N4-C7-C8-C9 52°,0.025

N#Cc1ccc(CC(=O)/C=C/B(O)O)cc1

conformer,shape,energy above the lowest (eV)
1,C5-C6-C7-C8 -68°; C6-C7-C8-O9 109°; C7-C8-C10-C11 179°; C10-C11-B12-O13 -4°; C11-B12-O13-H23 179°,0.000
2,C5-C6-C7-C8 67°; C6-C7-C8-O9 -6°; C7-C8-C10-C11 -179°; C10-C11-B12-O13 -2°; C11-B12-O13-H23 180°,0.018
3,C5-C6-C7-C8 -52°; C6-C7-C8-O9 99°; C7-C8-C10-C11 2°; C10-C11-B12-O13 -176°; C11-B12-O13-H23 1°,0.020
4,C5-C6-C7-C8 129°; C6-C7-C8-O9 99°; C7-C8-C10-C11 1°; C10-C11-B12-O13 0°; C11-B12-O13-H23 180°,0.089

N#Cc1ccc(CC(=O)/C=C\B(O)O)cc1

conformer,shape,energy above the lowest (eV)
1,C5-C6-C7-C8 119°; C6-C7-C8-O9 108°; C7-C8-C10-C11 -179°; C10-C11-B12-O13 179°; C11-B12-O13-H23 180°; hydrogen bond O14-H···O9 1.73 Å,0.000
2,C5-C6-C7-C8 -99°; C6-C7-C8-O9 -4°; C7-C8-C10-C11 -175°; C10-C11-B12-O13 176°; C11-B12-O13-H23 -180°; hydrogen bond O14-H···O9 1.73 Å,0.018
3,C5-C6-C7-C8 120°; C6-C7-C8-O9 107°; C7-C8-C10-C11 -179°; C10-C11-B12-O13 178°; C11-B12-O13-H23 0°; hydrogen bond O14-H···O9 1.74 Å,0.159

CP(C)C(=N)Cc1ccccc1

conformer,shape,energy above the lowest (eV)
1,C1-P2-C4-N5 127°; P2-C4-C6-C7 -167°; C4-C6-C7-C8 88°,0.000
2,C1-P2-C4-N5 124°; P2-C4-C6-C7 86°; C4-C6-C7-C8 44°,0.047
3,C1-P2-C4-N5 91°; P2-C4-C6-C7 75°; C4-C6-C7-C8 -125°,0.051
4,C1-P2-C4-N5 171°; P2-C4-C6-C7 -76°; C4-C6-C7-C8 -52°,0.053
5,C1-P2-C4-N5 153°; P2-C4-C6-C7 84°; C4-C6-C7-C8 48°,0.072

C#CCC(=C=O)Cc1ccccc1

conformer,shape,energy above the lowest (eV)
1,C2-C3-C4-C5 -121°; C3-C4-C7-C8 59°; C4-C7-C8-C9 -103°,0.000
2,C2-C3-C4-C5 -122°; C3-C4-C7-C8 58°; C4-C7-C8-C9 -110°,0.001
3,C2-C3-C4-C5 1°; C3-C4-C7-C8 62°; C4-C7-C8-C9 -115°,0.024

CC(=O)Nc1cc(NC(C)=O)[nH]n1

conformer,shape,energy above the lowest (eV)
1,C1-C2-N4-C5 -179°; C2-N4-C5-C6 0°; C6-C7-N8-C9 -180°; C7-N8-C9-C10 180°; hydrogen bond N12-H···O11 2.06 Å,0.000
2,C1-C2-N4-C5 0°; C2-N4-C5-C6 -179°; C6-C7-N8-C9 -180°; C7-N8-C9-C10 180°; hydrogen bond N12-H···O11 2.06 Å,0.171
3,C1-C2-N4-C5 1°; C2-N4-C5-C6 0°; C6-C7-N8-C9 179°; C7-N8-C9-C10 180°; hydrogen bond N12-H···O11 2.06 Å,0.177
4,C1-C2-N4-C5 179°; C2-N4-C5-C6 0°; C6-C7-N8-C9 0°; C7-N8-C9-C10 -1°,0.296
5,C1-C2-N4-C5 178°; C2-N4-C5-C6 0°; C6-C7-N8-C9 1°; C7-N8-C9-C10 177°,0.307